Geometry (computed, gas phase, Å, at the energy minimum)

**CC(=O)OC[C@H](F)S(C)(=O)=O, C5H9FO4S**

Rotational constants (GHz): 1.605, 0.722, 0.622

20
CC(=O)OC[C@H](F)S(C)(=O)=O C5H9FO4S
F 1.8184 0.5096 -1.8124
H -0.7449 -1.1210 3.6970
H 2.1705 0.9857 0.7640
C -0.9026 -0.2900 3.0196
H -1.7950 -0.4605 2.4190
O 1.1459 -0.9776 1.9477
C 1.1707 1.1128 0.3529
H -1.0383 0.6377 3.5691
O -1.4794 -0.6680 -0.4793
H -0.2059 -1.7465 -2.7226
C -0.5688 -0.7416 -2.9186
H -1.5783 -0.7755 -3.3223
S -0.7122 0.1285 -1.3919
H 1.0412 2.1161 -0.0419
C 0.9927 0.1184 -0.7819
C 0.2578 -0.1774 2.0870
O -1.0790 1.4833 -1.6709
H 1.2336 -0.9024 -0.4940
O 0.1807 0.9629 1.3612
H 0.0930 -0.1944 -3.5817

**CC(=O)OC[C@H](F)c1ccc(C#N)cc1, C11H10FNO2**

Rotational constants (GHz): 1.769, 0.249, 0.226

25
CC(=O)OC[C@H](F)c1ccc(C#N)cc1 C11H10FNO2
H -3.3257 3.4662 1.3930
H 0.4377 1.5751 -0.1343
C 0.4784 -0.9908 -1.2490
C 1.7841 -2.8786 0.3256
N 3.6865 -4.4799 -2.1456
C 1.3618 -1.8798 -1.8389
C 2.0184 -2.8260 -1.0479
H 0.7155 1.3205 1.6105
C 2.9396 -3.7442 -1.6534
C 0.2451 -1.0368 0.1262
H -1.6049 0.0395 0.1468
C -1.7339 2.7937 0.1605
H 1.5454 -1.8514 -2.9029
C 0.8982 -1.9824 0.9097
O -0.9623 2.3517 1.1755
H 0.7050 -2.0222 1.9711
C -0.6895 -0.0289 0.7339
H 2.2940 -3.6166 0.9271
H -0.0381 -0.2584 -1.8565
C -0.0284 1.3320 0.8177
O -1.6593 2.3588 -0.9610
H -3.2501 4.2265 -0.2158
C -2.6679 3.8671 0.6247
F -1.0501 -0.4164 2.0153
H -2.0996 4.6815 1.0681

**CC(=O)OC[C@H](F)c1ccco1, C8H9FO3**

Rotational constants (GHz): 2.506, 0.449, 0.430

21
CC(=O)OC[C@H](F)c1ccco1 C8H9FO3
C -2.4847 -0.6904 0.7270
C -3.9047 -0.4309 1.1263
C 1.6425 0.3999 -0.1980
C 0.2513 0.6056 0.2621
H 4.8268 -0.3300 -0.4261
H -4.0030 0.5939 1.4771
C 3.2365 0.4401 -1.6888
O -2.0904 0.1706 -0.2317
H -0.7033 0.5138 -1.6506
C -0.7500 -0.0019 -0.6965
O -1.7705 -1.5462 1.1839
H 3.6170 0.6402 -2.6729
H -4.1922 -1.1259 1.9066
H 0.1408 0.1714 1.2540
C 3.8006 -0.0370 -0.5531
C 2.7554 -0.0630 0.4236
H -4.5538 -0.5470 0.2612
H -0.5321 -1.0603 -0.8247
F -0.0248 1.9683 0.3687
O 1.9194 0.7083 -1.4973
H 2.8193 -0.3797 1.4494

**CC(=O)OC[C@H](F)c1ccncc1, C9H10FNO2**

Rotational constants (GHz): 2.023, 0.398, 0.349

23
CC(=O)OC[C@H](F)c1ccncc1 C9H10FNO2
C 0.8346 0.2038 -1.9314
H 0.3114 1.1947 1.5441
C -2.5908 -0.1188 1.2068
H -3.3181 -1.3207 2.7982
H -0.3946 -1.3081 -0.0125
O -2.7149 -0.1525 0.0087
H -0.7696 1.2191 0.1239
C 2.6746 -0.1685 -0.4597
C 3.5074 0.2542 -1.4913
H 3.0858 -0.4792 0.4888
C 1.7509 0.6098 -2.8912
C 0.3317 -0.5999 0.3856
H -3.8005 0.3654 2.8883
C -3.6479 -0.4685 2.2073
H 1.4113 0.9221 -3.8700
H -0.2242 0.1933 -2.1557
C -0.3829 0.6147 0.9413
C 1.3053 -0.1942 -0.6831
H -4.5691 -0.7078 1.6894
H 4.5793 0.2826 -1.3446
O -1.4465 0.2464 1.8207
N 3.0720 0.6417 -2.6909
F 0.9950 -1.2298 1.4274

**CC(C)(C)[C@H](F)C[C@@H]1CO1, C8H15FO**

Rotational constants (GHz): 2.428, 0.726, 0.682

25
CC(C)(C)[C@H](F)C[C@@H]1CO1 C8H15FO
H 1.9523 -0.5529 1.7391
H 0.5563 -2.6798 1.3353
H 1.1413 1.0183 1.7975
C 0.4368 0.8192 -0.9009
H 1.3703 1.1938 -0.4782
C 1.0168 -0.0491 1.9794
H -2.2459 -0.2030 0.8329
C -1.4269 0.1381 1.4683
O -0.7125 0.6561 -3.0841
H -0.3851 2.7296 -2.7512
C 0.5397 0.7673 -2.3966
C -0.3391 -2.0971 1.5411
H -1.3059 1.2112 1.3243
H -0.3650 1.5075 -0.6344
H -0.5709 -2.1841 2.6028
H -1.1664 -2.5317 0.9780
F 1.2612 -1.3541 -0.6206
H 0.8229 -0.1819 3.0441
C 0.0477 1.8599 -3.2302
C 0.1450 -0.5546 -0.3319
H -0.6944 -1.0005 -0.8726
H -1.7174 -0.0261 2.5060
C -0.1392 -0.6284 1.1682
H 1.3132 0.1250 -2.8004
H 0.4655 2.0174 -4.2158

**CC(C)(C)[C@H](F)CCCO, C8H17FO**

Rotational constants (GHz): 2.347, 0.741, 0.679

27
CC(C)(C)[C@H](F)CCCO C8H17FO
F 0.2741 1.5185 -0.3217
H -0.2891 -0.4003 2.4226
H -1.3187 -1.3045 0.1825
H 3.2539 -0.1892 1.2699
H -1.6832 0.3480 0.6284
C 0.2114 0.1060 -0.2990
H -1.6556 2.4482 -0.6074
C 2.5474 0.1876 0.5302
H 1.3917 -0.2760 2.9339
H 0.3040 -2.3944 1.0000
C -2.0603 -0.1277 -1.4439
H 0.5827 1.1263 2.2322
H -1.7055 -0.8529 -2.1822
H -1.0170 1.4621 -2.4738
H 2.5388 1.2740 0.5851
C 1.2424 -1.9167 0.7226
H -2.7134 1.2928 -2.9106
H 1.5143 -2.2507 -0.2805
O -2.4072 2.2800 -1.1804
C 1.1579 -0.3922 0.7941
C -2.0139 1.2558 -2.0769
C 0.6757 0.0422 2.1757
C -1.2488 -0.2715 -0.1576
H -3.0997 -0.3764 -1.2245
H 2.9082 -0.1015 -0.4585
H 2.0097 -2.2718 1.4104
H 0.6002 -0.2158 -1.2704